Computed positions (Å), relaxed molecules. Atoms in the order of the SMILES, hydrogens last

# CC(C)[C@H]1CCC=C[C@H]1C(=O)O

28
CC(C)[C@H]1CCC=C[C@H]1C(=O)O
C 0.810 2.650 -0.132
C 0.195 1.391 -0.738
C 0.855 1.120 -2.088
C 0.334 0.197 0.220
C -0.485 0.357 1.501
C -0.127 -0.719 2.520
C -0.047 -2.079 1.897
C 0.004 -2.282 0.581
C 0.022 -1.158 -0.430
C -1.295 -1.200 -1.176
O -2.254 -0.496 -0.997
O -1.293 -2.191 -2.097
H 1.873 2.498 0.067
H 0.720 3.486 -0.825
H 0.329 2.942 0.798
H -0.870 1.567 -0.902
H 0.805 2.010 -2.717
H 0.378 0.308 -2.637
H 1.909 0.866 -1.957
H 1.393 0.139 0.506
H -1.544 0.291 1.248
H -0.316 1.338 1.942
H 0.835 -0.487 2.991
H -0.860 -0.733 3.329
H -0.023 -2.936 2.559
H 0.042 -3.290 0.186
H 0.790 -1.398 -1.167
H -2.177 -2.193 -2.487

# N#CCC/N=C\[N+](=O)[O-]

14
N#CCC/N=C\[N+](=O)[O-]
N -1.496 -2.609 1.349
C -1.564 -1.853 0.478
C -1.602 -0.895 -0.627
C -0.318 -0.074 -0.691
N -0.232 0.744 0.507
C 0.812 1.265 0.947
N 2.174 1.157 0.337
O 3.102 1.329 1.110
O 2.263 0.914 -0.857
H -2.458 -0.237 -0.489
H -1.737 -1.445 -1.558
H 0.548 -0.722 -0.812
H -0.354 0.588 -1.555
H 0.862 1.839 1.862